A distorted molecule, computed positions (Å), displacements from the relaxed shape (Å), forces (eV/Å, ±0.009) and work on the way back, half of force times distance (eV). Atoms in the order of the SMILES, hydrogens last

**FC(F)(F)/N=C\C=C\Br**

atom x y z dx dy dz Fx Fy Fz work
F1 -1.706 -1.498 0.717 -0.084 -0.097 -0.015 1.476 0.790 -0.973 0.093
C2 -0.321 -1.974 0.473 0.095 -0.052 0.015 -7.811 0.507 -4.691 0.419
F3 0.258 -1.628 1.459 -0.121 0.029 -0.047 4.634 1.291 5.540 0.392
F4 -0.682 -3.270 0.534 -0.122 -0.034 0.139 2.390 -0.013 -1.301 0.236
N5 0.190 -1.390 -0.764 0.070 0.050 0.000 -0.670 -6.496 -0.172 0.186
C6 0.217 -0.208 -1.063 -0.103 -0.025 -0.177 -7.055 -1.880 17.468 1.159
C7 0.065 0.896 0.128 -0.012 0.006 0.056 0.217 3.178 -2.539 0.063
C8 0.409 2.276 -0.309 0.030 0.136 -0.019 -2.567 -10.588 3.591 0.793
Br9 0.101 3.524 0.756 -0.031 -0.088 -0.072 -0.677 5.290 3.506 0.348
H10 0.628 0.208 -1.681 -0.107 0.078 0.159 7.520 6.800 -13.227 1.189
H11 -0.340 0.740 1.180 -0.007 0.063 0.133 0.539 -0.050 -1.741 0.119
H12 0.720 2.267 -1.222 -0.070 -0.122 0.036 2.003 1.169 -5.459 0.240

Sum of the work: 5.237 eV. Energy above the relaxed shape: 5.256 eV